Conformers, calculated (gas phase, atoms numbered as in the SMILES, hydrogens last, from a machine-learned potential, ±0.004 eV)

**O=C(N[C@@H]1C[C@@H]2CCCS[C@H]2C1)c1nsc2ccccc12**

| conformer | shape | energy above the lowest (eV) |
| --- | --- | --- |
| 1 | O1-C2-N3-C4 1°; C2-N3-C4-C5 64°; O1-C2-C13-N14 179°; C5 on C6 equatorial; C12 on C11 equatorial | 0.000 |
| 2 | O1-C2-N3-C4 0°; C2-N3-C4-C5 -163°; O1-C2-C13-N14 -178°; C5 on C6 equatorial; C12 on C11 equatorial | 0.005 |
| 3 | O1-C2-N3-C4 2°; C2-N3-C4-C5 -68°; O1-C2-C13-N14 -177°; C5 on C6 equatorial; C12 on C11 equatorial | 0.023 |
| 4 | O1-C2-N3-C4 0°; C2-N3-C4-C5 64°; O1-C2-C13-N14 179° | 0.206 |

**O=C(N[C@@H]1C[C@H]2CCCS[C@@H]2C1)c1nsc2ccccc12**

| conformer | shape | energy above the lowest (eV) |
| --- | --- | --- |
| 1 | O1-C2-N3-C4 2°; C2-N3-C4-C5 -77°; O1-C2-C13-N14 -180°; C5 on C6 equatorial; C12 on C11 equatorial | 0.000 |
| 2 | O1-C2-N3-C4 -3°; C2-N3-C4-C5 56°; O1-C2-C13-N14 180°; C5 on C6 equatorial; C12 on C11 equatorial | 0.021 |
| 3 | O1-C2-N3-C4 0°; C2-N3-C4-C5 -171°; O1-C2-C13-N14 180°; C5 on C6 equatorial; C12 on C11 equatorial | 0.023 |
| 4 | O1-C2-N3-C4 0°; C2-N3-C4-C5 -174°; O1-C2-C13-N14 177°; C5 on C6 equatorial; C12 on C11 equatorial | 0.026 |